**Computed conformers (isolated molecules, atoms numbered as in the SMILES, hydrogens last, machine-learned potential, ±0.1 kcal/mol)**

CC(=O)O/N=C/F

| conformer | shape | energy above the lowest (kcal/mol) |
| --- | --- | --- |
| 1 | C1-C2-O4-N5 0°; C2-O4-N5-C6 -180° | 0.00 |
| 2 | C1-C2-O4-N5 -180°; C2-O4-N5-C6 180° | 0.12 |

CC(=O)O/N=C\F

| conformer | shape | energy above the lowest (kcal/mol) |
| --- | --- | --- |
| 1 | C1-C2-O4-N5 -180°; C2-O4-N5-C6 180° | 0.00 |
| 2 | C1-C2-O4-N5 0°; C2-O4-N5-C6 -180° | 0.80 |